**Acidities of CC(C)(C)C1CCCC1C(=O)O, calculated (isolated molecules, 298.15 K, ±2 kJ/mol)**

ion formed: atom | deprotonation enthalpy (kJ/mol)
CC(C)(C)C1CCCC1C(=O)[O-]: O | 1438
CC(C)(C)C1CCC[C-]1C(=O)O: C | 1533